## Reaction enthalpies from bond strengths, calculated (isolated molecules, 298.15 K, bond dissociation enthalpies in kcal/mol, ±0.6 kcal/mol)

CN(C)CC(CC=O)c1ccccc1 + O -> CN(C)CC(CC(=O)O)c1ccccc1 + [H][H]
Broken: C-H in CN(C)CC(CC=O)c1ccccc1 89.2, O-H in O 118.6
Formed: C-O in CN(C)CC(CC(=O)O)c1ccccc1 109.6, H-H in [H][H] 104.1
ΔH = 207.8 - 213.7 = -5.9 kcal/mol

CN(C)CC(O)CC=O + Cl -> O=CCCl + CN(C)CCO
Broken: C-C in CN(C)CC(O)CC=O 78.6, Cl-H in Cl 103.0
Formed: C-Cl in O=CCCl 74.6, C-H in CN(C)CCO 93.4
ΔH = 181.6 - 168.0 = 13.6 kcal/mol